Calculated torsional energies (gas phase, the rest relaxed at each angle, atoms numbered as in the SMILES, hydrogens last, from a machine-learned potential, ±0.4 kJ/mol):

CS(=O)(=O)C#CCO:

{"c6_c7_o8_h14_angle_degrees": -150, "torsional_energy_kj_per_mol": 8}
{"c6_c7_o8_h14_angle_degrees": -120, "torsional_energy_kj_per_mol": 7}
{"c6_c7_o8_h14_angle_degrees": -90, "torsional_energy_kj_per_mol": 3}
{"c6_c7_o8_h14_angle_degrees": -60, "torsional_energy_kj_per_mol": 0}
{"c6_c7_o8_h14_angle_degrees": -30, "torsional_energy_kj_per_mol": 2}
{"c6_c7_o8_h14_angle_degrees": 0, "torsional_energy_kj_per_mol": 5}
{"c6_c7_o8_h14_angle_degrees": 30, "torsional_energy_kj_per_mol": 2}
{"c6_c7_o8_h14_angle_degrees": 60, "torsional_energy_kj_per_mol": 0}
{"c6_c7_o8_h14_angle_degrees": 90, "torsional_energy_kj_per_mol": 3}
{"c6_c7_o8_h14_angle_degrees": 120, "torsional_energy_kj_per_mol": 7}
{"c6_c7_o8_h14_angle_degrees": 150, "torsional_energy_kj_per_mol": 8}
{"c6_c7_o8_h14_angle_degrees": 180, "torsional_energy_kj_per_mol": 7}

FC/C=C/CBr:

{"c3_c4_c5_br6_angle_degrees": -150, "torsional_energy_kj_per_mol": 6}
{"c3_c4_c5_br6_angle_degrees": -120, "torsional_energy_kj_per_mol": 0}
{"c3_c4_c5_br6_angle_degrees": -90, "torsional_energy_kj_per_mol": 3}
{"c3_c4_c5_br6_angle_degrees": -60, "torsional_energy_kj_per_mol": 11}
{"c3_c4_c5_br6_angle_degrees": -30, "torsional_energy_kj_per_mol": 8}
{"c3_c4_c5_br6_angle_degrees": 0, "torsional_energy_kj_per_mol": 5}
{"c3_c4_c5_br6_angle_degrees": 30, "torsional_energy_kj_per_mol": 8}
{"c3_c4_c5_br6_angle_degrees": 60, "torsional_energy_kj_per_mol": 11}
{"c3_c4_c5_br6_angle_degrees": 90, "torsional_energy_kj_per_mol": 3}
{"c3_c4_c5_br6_angle_degrees": 120, "torsional_energy_kj_per_mol": 0}
{"c3_c4_c5_br6_angle_degrees": 150, "torsional_energy_kj_per_mol": 6}
{"c3_c4_c5_br6_angle_degrees": 180, "torsional_energy_kj_per_mol": 13}